Reaction enthalpies from bond strengths, calculated (isolated molecules, 298.15 K, bond dissociation enthalpies in kJ/mol, from a machine-learned potential, ±1.9 kJ/mol):

CC(=C=O)S(C)=O + F -> CF + CS(=O)C=C=O; broken C-C in CC(=C=O)S(C)=O 359.2, F-H in F 570.3; formed C-F in CF 461.5, C-H in CS(=O)C=C=O 403.2; ΔH 929.5 - 864.7 = 64.8 kJ/mol